**Calculated vibrations (gas phase, harmonic)**

C#CC(=O)CCC(=O)c1ccc([N+](=O)[O-])cc1, C12H9NO4

Vibrational wavenumbers, cm⁻¹: 18, 28, 34, 54, 76, 98, 113, 147, 218, 232, 241, 261, 295, 326, 409, 416, 440, 504, 532, 537, 547, 563, 596, 636, 658, 694, 696, 705, 754, 765, 786, 854, 867, 880, 954, 973, 991, 1007, 1013, 1034, 1068, 1120, 1124, 1132, 1195, 1201, 1236, 1272, 1323, 1346, 1382, 1387, 1408, 1438, 1447, 1456, 1531, 1588, 1648, 1654, 1743, 1752, 2155, 3047, 3056, 3100, 3111, 3209, 3214, 3237, 3237, 3456
Zero-point energy: 117.5 kcal/mol
Entropy at 298.15 K (vibrations below 60 cm^-1 counted as 60): 530.0 J/(mol K)
Rotational constants (GHz): 1.790, 0.167, 0.162

C#CCC(=O)CCC(=O)C#C, C9H8O2

Vibrational wavenumbers, cm⁻¹: 22, 44, 52, 92, 118, 145, 216, 249, 298, 323, 330, 434, 486, 515, 545, 588, 646, 656, 661, 686, 704, 747, 767, 868, 962, 983, 995, 1053, 1116, 1158, 1209, 1220, 1259, 1307, 1382, 1406, 1445, 1456, 1462, 1737, 1782, 2154, 2179, 3042, 3055, 3061, 3100, 3116, 3121, 3457, 3464
Zero-point energy: 88.5 kcal/mol
Entropy at 298.15 K (vibrations below 60 cm^-1 counted as 60): 452.6 J/(mol K)
Rotational constants (GHz): 2.946, 0.519, 0.506

C#CCC(=O)CCC(=O)C(=O)O, C8H8O4

Vibrational wavenumbers, cm⁻¹: 19, 36, 48, 72, 114, 119, 188, 246, 280, 317, 358, 382, 417, 438, 508, 538, 621, 652, 665, 672, 688, 716, 770, 783, 862, 952, 988, 995, 1045, 1093, 1150, 1197, 1225, 1238, 1268, 1311, 1380, 1402, 1433, 1442, 1450, 1455, 1767, 1781, 1844, 2180, 3040, 3057, 3062, 3099, 3116, 3116, 3462, 3671
Zero-point energy: 92.5 kcal/mol
Entropy at 298.15 K (vibrations below 60 cm^-1 counted as 60): 466.8 J/(mol K)
Rotational constants (GHz): 2.532, 0.411, 0.399

C#CCC(=O)CCC(=O)C(=O)OC, C9H10O4

Vibrational wavenumbers, cm⁻¹: 16, 31, 37, 45, 94, 115, 142, 156, 162, 244, 284, 293, 320, 352, 404, 416, 438, 506, 520, 635, 648, 662, 693, 708, 781, 828, 868, 953, 967, 985, 1001, 1061, 1108, 1152, 1185, 1200, 1221, 1223, 1261, 1308, 1334, 1393, 1416, 1441, 1451, 1457, 1481, 1498, 1505, 1778, 1781, 1789, 2179, 3041, 3057, 3067, 3068, 3100, 3113, 3118, 3152, 3190, 3462
Zero-point energy: 109.9 kcal/mol
Entropy at 298.15 K (vibrations below 60 cm^-1 counted as 60): 502.1 J/(mol K)
Rotational constants (GHz): 2.361, 0.324, 0.315

C#CCC(=O)CCC(=O)C(C)(C)C, C11H16O2

Vibrational wavenumbers, cm⁻¹: 18, 37, 41, 48, 97, 117, 186, 201, 219, 256, 275, 281, 294, 323, 327, 358, 370, 386, 432, 473, 507, 564, 589, 647, 658, 675, 714, 770, 841, 867, 949, 955, 961, 968, 983, 995, 1012, 1046, 1065, 1098, 1154, 1202, 1219, 1246, 1258, 1270, 1305, 1308, 1383, 1401, 1405, 1410, 1431, 1446, 1454, 1459, 1485, 1489, 1492, 1507, 1513, 1525, 1754, 1776, 2179, 3032, 3036, 3040, 3041, 3051, 3060, 3104, 3106, 3112, 3115, 3116, 3118, 3119, 3125, 3138, 3463
Zero-point energy: 153.6 kcal/mol
Entropy at 298.15 K (vibrations below 60 cm^-1 counted as 60): 512.3 J/(mol K)
Rotational constants (GHz): 1.889, 0.375, 0.368

C#CCC(=O)CCC(=O)C(C)=O, C9H10O3

Vibrational wavenumbers, cm⁻¹: 15, 36, 40, 48, 101, 119, 126, 183, 244, 284, 319, 326, 338, 402, 432, 505, 527, 577, 602, 649, 653, 667, 725, 760, 861, 925, 936, 985, 992, 1028, 1061, 1085, 1149, 1198, 1221, 1255, 1286, 1310, 1387, 1401, 1417, 1443, 1451, 1457, 1467, 1473, 1762, 1770, 1779, 2179, 3039, 3056, 3057, 3064, 3099, 3117, 3119, 3128, 3174, 3461
Zero-point energy: 106.2 kcal/mol
Entropy at 298.15 K (vibrations below 60 cm^-1 counted as 60): 484.7 J/(mol K)
Rotational constants (GHz): 2.464, 0.416, 0.402